## Deprotonation enthalpies of SN1CCC(Cl)C1, calculated (gas phase, 298.15 K, ±0.4 kcal/mol)

| ion formed | atom | deprotonation enthalpy (kcal/mol) |
| --- | --- | --- |
| [S-]N1CCC(Cl)C1 | S | 347.6 |